# Acidities, computed (isolated molecules, 298.15 K, ±2 kJ/mol)

## CNCS(C)(=O)=O

ion formed: atom; deprotonation enthalpy (kJ/mol)
- [CH2-]S(=O)(=O)CNC: C; 1520.3
- CN[CH-]S(C)(=O)=O: C; 1547.1

## CC(=O)Oc1cncc(CO)c1

- [CH2-]C(=O)Oc1cncc(CO)c1: C; 1493.8
- CC(=O)Oc1cncc(C[O-])c1: O; 1509.2